Calculated conformers of C#C[C@H]1[C@H]2N[C@@H]3SCC[C@H](C(F)F)[C@@]3(C(C)(C)C)[C@@H]2CC[C@@H]1OC (isolated molecules, atoms numbered as in the SMILES, hydrogens last, machine-learned potential, ±0.4 kJ/mol):

conformer: shape, energy above the lowest (kJ/mol)
1: C9-C10-C11-F12 63°; C10-C14-C15-C16 -70°; C21-C22-O23-C24 169°, 0.0
2: C9-C10-C11-F12 177°; C10-C14-C15-C16 -64°; C21-C22-O23-C24 82°, 1.8
3: C9-C10-C11-F12 79°; C10-C14-C15-C16 -61°; C21-C22-O23-C24 82°, 3.5
4: C9-C10-C11-F12 166°; C10-C14-C15-C16 -168°; C21-C22-O23-C24 157°, 3.7
5: C9-C10-C11-F12 63°; C10-C14-C15-C16 51°; C21-C22-O23-C24 -51°, 11.3